Calculated enthalpies of isomers (isolated molecules, 298.15 K, machine-learned potential, ±0.9 kJ/mol)

C7H13NO2S2

isomer: enthalpy above the lowest of these (kJ/mol)
CS[C@H]1CC[C@](O)(/C=N/O)SC1: 0.0
CS[C@H]1CC[C@](O)(/C=N\O)SC1: 6.8
CS[C@H]1CC[C@@](O)(/C=N/O)SC1: 7.1
CS[C@H]1CC[C@@](O)(/C=N\O)SC1: 13.9

C7H14O3

OCC[C@H](CO)C[C@@H]1CO1: 0.0
OCC[C@H](CO)C[C@H]1CO1: 0.9

C10H8F3NO3

O=[N+]([O-])c1ccc([C@H](O)/C=C/C(F)(F)F)cc1: 0.0
O=[N+]([O-])c1ccc([C@H](O)/C=C\C(F)(F)F)cc1: 8.9

CH7PSi

C[P@H][SiH3]: 0.0
[SiH3]CP: 12.4